Computed geometry (isolated molecules, Å, at the energy minimum):

25
C10H12O3
C -0.434 1.184 -0.786
H -2.333 -3.767 1.571
H -0.936 -3.607 2.666
C 0.019 -0.267 -0.737
H -0.696 -4.234 1.041
C -1.277 -3.532 1.635
C 0.172 1.803 0.476
C 1.353 1.957 -2.324
H 3.599 2.079 -2.603
H -1.523 1.144 -0.683
H -0.536 2.846 -2.157
O -1.895 -1.383 0.736
H -0.805 0.497 1.905
H -0.390 2.664 0.831
H 1.191 2.132 0.263
C 2.549 2.022 -2.460
C 0.191 0.657 1.499
C -0.091 1.851 -2.115
H 1.684 -0.568 0.535
C -1.045 -2.143 1.128
C 0.600 -0.543 0.654
H -0.525 1.261 -2.923
O -0.019 -1.060 -1.640
H 0.881 0.837 2.321
O 0.265 -1.829 1.166
SMILES: C#CC[C@@H]1CC[C@@H](OC(C)=O)C1=O

30
C14H14O2
H -0.003 0.847 -5.420
C 0.053 -2.310 0.584
H -2.020 -1.404 2.401
H 0.801 3.030 -4.554
C -0.214 -0.022 -3.481
C 0.494 0.685 3.340
C 0.555 2.230 -3.871
H -1.593 0.734 3.468
H 2.489 1.731 3.083
C 0.354 1.394 -1.609
C -1.036 -0.224 0.956
O -1.743 0.711 0.683
H -0.828 -0.549 4.400
C -0.083 0.172 -2.107
H 1.011 3.365 -2.111
H 0.941 -2.837 0.247
C 0.021 -2.072 2.099
H 0.931 -0.396 0.155
C -0.791 -0.005 3.456
H -0.561 -0.981 -3.838
C -1.024 -0.967 2.289
C 1.558 1.233 3.191
C 0.676 2.414 -2.502
H 0.408 1.578 -0.547
O -0.416 -0.906 -1.331
H -0.219 -2.972 2.659
H -0.825 -2.870 0.259
C 0.101 1.005 -4.356
H 0.996 -1.715 2.435
C -0.035 -0.900 0.020
SMILES: C#CC[C@@H]1CC[C@@H](Oc2ccccc2)C1=O

30
C14H14O2
H 2.595 1.683 -0.956
C 1.244 0.532 0.233
H -2.042 2.619 -5.415
H 1.804 0.712 1.151
H -0.850 -3.362 4.452
H 0.125 2.853 -1.517
C 2.016 0.762 -1.052
H -2.236 2.180 -1.212
O -0.656 1.903 0.961
H -1.854 0.548 -1.738
C 0.060 -0.717 2.519
H -0.585 -0.904 4.548
H 2.699 -0.057 -1.259
C 0.039 1.477 0.072
C 0.919 0.935 -2.113
O 0.770 -0.811 0.182
C -0.245 -3.486 2.391
H 1.283 1.389 -3.031
C -0.517 -2.816 3.581
H 0.495 -0.038 -2.363
C -0.133 1.794 -1.410
C -1.907 2.327 -4.403
C 0.182 -2.786 1.273
C -0.364 -1.438 3.634
C -1.579 1.598 -1.860
H 0.128 0.358 2.566
C 0.338 -1.402 1.341
H 0.406 -3.290 0.344
H -0.360 -4.559 2.333
C -1.775 1.994 -3.252
SMILES: C#CC[C@@H]1CC[C@H](Oc2ccccc2)C1=O